**Reaction enthalpies from bond strengths, calculated (isolated molecules, 298.15 K, bond dissociation enthalpies in kcal/mol, ±0.5 kcal/mol)**

C=CCC(C)(C)Cl + hydrogen chloride, Cl → CC(C)(Cl)CC=CCl + hydrogen, [H][H]; broken C-H in C=CCC(C)(C)Cl 111.0, Cl-H in hydrogen chloride, Cl 103.0; formed C-Cl in CC(C)(Cl)CC=CCl 95.9, H-H in hydrogen, [H][H] 104.1; ΔH 214.0 - 200.0 = 14.0 kcal/mol